## Bond strengths (calculated, isolated molecules, 298.15 K, ±0.4 kcal/mol)

### SC1C=COC=C1

| bond | radicals formed | bond dissociation enthalpy (kcal/mol) |
| --- | --- | --- |
| C-S | sulfanyl radical, [SH] + [CH]1C=COC=C1 | 50.8 |
| S-H | [S]C1C=COC=C1 + hydrogen atom, [H] | 88.4 |
| C-H | S[C]1C=COC=C1 + hydrogen atom, [H] | 75.2 |
| C-H | SC1[C]=COC=C1 + hydrogen atom, [H] | 114.6 |
| C-H | SC1C=[C]OC=C1 + hydrogen atom, [H] | 113.9 |

### [SiH3]C1C=COC=C1

| bond | radicals formed | bond dissociation enthalpy (kcal/mol) |
| --- | --- | --- |
| C-Si | [SiH3] + [CH]1C=COC=C1 | 58.6 |
| Si-H | [SiH2]C1C=COC=C1 + hydrogen atom, [H] | 91.8 |
| C-H | [SiH3][C]1C=COC=C1 + hydrogen atom, [H] | 71.1 |
| C-H | [SiH3]C1[C]=COC=C1 + hydrogen atom, [H] | 113.0 |
| C-H | [SiH3]C1C=[C]OC=C1 + hydrogen atom, [H] | 113.3 |

### BrC1C=CCCC1

| bond | radicals formed | bond dissociation enthalpy (kcal/mol) |
| --- | --- | --- |
| C-Br | bromine atom, [Br] + [CH]1C=CCCC1 | 56.9 |
| C-H | Br[C]1C=CCCC1 + hydrogen atom, [H] | 84.7 |
| C-H | BrC1[C]=CCCC1 + hydrogen atom, [H] | 111.2 |
| C-H | BrC1C=[C]CCC1 + hydrogen atom, [H] | 109.5 |
| C-H | BrC1C=C[CH]CC1 + hydrogen atom, [H] | 83.0 |
| C-H | BrC1C=CC[CH]C1 + hydrogen atom, [H] | 99.4 |
| C-H | BrC1[CH]CCC=C1 + hydrogen atom, [H] | 95.8 |

### BrC1CC=CCC1

| bond | radicals formed | bond dissociation enthalpy (kcal/mol) |
| --- | --- | --- |
| C-Br | bromine atom, [Br] + [CH]1CC=CCC1 | 71.8 |
| C-H | Br[C]1CC=CCC1 + hydrogen atom, [H] | 97.5 |
| C-H | BrC1[CH]C=CCC1 + hydrogen atom, [H] | 83.0 |
| C-H | BrC1C[C]=CCC1 + hydrogen atom, [H] | 109.7 |
| C-H | BrC1CC=[C]CC1 + hydrogen atom, [H] | 110.0 |
| C-H | BrC1C[CH]C=CC1 + hydrogen atom, [H] | 84.2 |
| C-H | BrC1[CH]CC=CC1 + hydrogen atom, [H] | 96.3 |